Tautomeric equilibria, computed (gas phase, 298.15 K, ±1.9 kJ/mol):

tautomer A: tautomer B, ΔH (A to B) (kJ/mol), ΔG (A to B) (kJ/mol)
NC(=O)c1ccnc(C(N)=O)n1: N=C(O)c1ccnc(C(N)=O)n1, 49.6, 51.5
NC(=O)c1ccnc(C(N)=O)n1: N=C(O)c1ccnc(C(=N)O)n1, 101.0, 104.4
NC(=O)c1ccnc(C(N)=O)n1: N=C(O)c1nccc(C(N)=O)n1, 50.4, 52.7
NC(=O)c1ccnc(F)n1: N=C(O)c1ccnc(F)n1, 56.2, 57.4
NC(=O)c1ccnc(N)n1: N=C(O)c1ccnc(=N)[nH]1, 138.5, 139.2
NC(=O)c1ccnc(N)n1: N=c1nccc(C(N)=O)[nH]1, 84.8, 83.7
NC(=O)c1ccnc(N)n1: N=c1nc(C(N)=O)cc[nH]1, 70.0, 69.9
NC(=O)c1ccnc(N)n1: N=C(O)c1cc[nH]c(=N)n1, 128.5, 129.6
NC(=O)c1ccnc(O)n1: N=C(O)c1ccnc(O)n1, 49.0, 51.2
NC(=O)c1ccnc(O)n1: NC(=O)c1cc[nH]c(=O)n1, 9.5, 8.5
NC(=O)c1ccnc(O)n1: N=C(O)c1cc[nH]c(=O)n1, 55.4, 56.8
NC(=O)c1ccnc(O)n1: N=C(O)c1ccnc(=O)[nH]1, 81.4, 81.0
NC(=O)c1ccnc(S)n1: N=C(O)c1ccnc(=S)[nH]1, 99.0, 100.4
NC(=O)c1ccnc(S)n1: N=C(O)c1cc[nH]c(=S)n1, 71.8, 74.9
NC(=O)c1ccnc(S)n1: NC(=O)c1ccnc(=S)[nH]1, 46.0, 45.3
NC(=O)c1ccnc(S)n1: N=C(O)c1ccnc(S)n1, 56.3, 57.5
NC(=O)c1nccc(Cl)n1: N=C(O)c1nccc(Cl)n1, 46.7, 49.3